# Computed conformers (isolated molecules, atoms numbered as in the SMILES, hydrogens last, ±0.4 kJ/mol)

## C=CCCC(O)(C#N)C#N

{"conformer": "1", "shape": "C1-C2-C3-C4 115°; C2-C3-C4-C5 -62°; C3-C4-C5-O6 71°; C4-C5-O6-H18 -56°", "energy_above_the_lowest_kj_per_mol": 0.0}
{"conformer": "2", "shape": "C1-C2-C3-C4 116°; C2-C3-C4-C5 179°; C3-C4-C5-O6 -180°; C4-C5-O6-H18 -179°", "energy_above_the_lowest_kj_per_mol": 1.8}
{"conformer": "3", "shape": "C1-C2-C3-C4 0°; C2-C3-C4-C5 180°; C3-C4-C5-O6 -180°; C4-C5-O6-H18 -180°", "energy_above_the_lowest_kj_per_mol": 2.5}
{"conformer": "4", "shape": "C1-C2-C3-C4 -120°; C2-C3-C4-C5 59°; C3-C4-C5-O6 165°; C4-C5-O6-H18 174°", "energy_above_the_lowest_kj_per_mol": 3.9}
{"conformer": "5", "shape": "C1-C2-C3-C4 125°; C2-C3-C4-C5 -65°; C3-C4-C5-O6 -50°; C4-C5-O6-H18 -178°", "energy_above_the_lowest_kj_per_mol": 7.8}

## CSCC(=S)Oc1ccccc1

{"conformer": "1", "shape": "C1-S2-C3-C4 76°; S2-C3-C4-S5 -97°; C3-C4-O6-C7 -171°; C4-O6-C7-C8 83°", "energy_above_the_lowest_kj_per_mol": 0.0}
{"conformer": "2", "shape": "C1-S2-C3-C4 83°; S2-C3-C4-S5 104°; C3-C4-O6-C7 176°; C4-O6-C7-C8 93°", "energy_above_the_lowest_kj_per_mol": 4.0}
{"conformer": "3", "shape": "C1-S2-C3-C4 -179°; S2-C3-C4-S5 -103°; C3-C4-O6-C7 -176°; C4-O6-C7-C8 -96°", "energy_above_the_lowest_kj_per_mol": 12.4}
{"conformer": "4", "shape": "C1-S2-C3-C4 71°; S2-C3-C4-S5 -101°; C3-C4-O6-C7 17°; C4-O6-C7-C8 -107°", "energy_above_the_lowest_kj_per_mol": 17.5}

## OC(O)(CCl)C1CC1

{"conformer": "1", "shape": "H9-O1-C2-O3 62°; O1-C2-O3-H10 66°; O1-C2-C4-Cl5 -67°; O1-C2-C6-C7 86°", "energy_above_the_lowest_kj_per_mol": 0.0}
{"conformer": "2", "shape": "H9-O1-C2-O3 -41°; O1-C2-O3-H10 -70°; O1-C2-C4-Cl5 69°; O1-C2-C6-C7 41°", "energy_above_the_lowest_kj_per_mol": 3.1}
{"conformer": "3", "shape": "H9-O1-C2-O3 82°; O1-C2-O3-H10 37°; O1-C2-C4-Cl5 66°; O1-C2-C6-C7 81°", "energy_above_the_lowest_kj_per_mol": 6.1}
{"conformer": "4", "shape": "H9-O1-C2-O3 -50°; O1-C2-O3-H10 -64°; O1-C2-C4-Cl5 179°; O1-C2-C6-C7 40°", "energy_above_the_lowest_kj_per_mol": 11.8}

## CS(=O)(=O)[C@@H]1[C@@H](NO)[C@@H]2CCCC[C@H]2CC[C@H](O)N1C=O

{"conformer": "1", "shape": "C1-S2-C5-C6 178°; C5-C6-N7-O8 -96°; C6-N7-O8-H28 104°; C16-C17-O18-H44 -67°; C17-N19-C20-O21 0°; C6 on C9 equatorial; C15 on C14 equatorial; hydrogen bond O8-H···O4 1.96 Å; hydrogen bond O18-H···O21 1.96 Å", "energy_above_the_lowest_kj_per_mol": 0.0}
{"conformer": "2", "shape": "C1-S2-C5-C6 -113°; C5-C6-N7-O8 -137°; C6-N7-O8-H28 89°; C16-C17-O18-H44 166°; C17-N19-C20-O21 -171°; C6 on C9 equatorial; C15 on C14 equatorial; hydrogen bond O8-H···O4 2.05 Å; hydrogen bond O18-H···O3 2.20 Å", "energy_above_the_lowest_kj_per_mol": 9.3}
{"conformer": "3", "shape": "C1-S2-C5-C6 40°; C5-C6-N7-O8 70°; C6-N7-O8-H28 -108°; C16-C17-O18-H44 158°; C17-N19-C20-O21 178°; hydrogen bond O8-H···O4 2.00 Å", "energy_above_the_lowest_kj_per_mol": 10.3}
{"conformer": "4", "shape": "C1-S2-C5-C6 -177°; C5-C6-N7-O8 54°; C6-N7-O8-H28 126°; C16-C17-O18-H44 -66°; C17-N19-C20-O21 2°; hydrogen bond N7-H···O4 2.10 Å; hydrogen bond O18-H···O21 1.99 Å", "energy_above_the_lowest_kj_per_mol": 11.7}
{"conformer": "5", "shape": "C1-S2-C5-C6 -89°; C5-C6-N7-O8 -121°; C6-N7-O8-H28 83°; C16-C17-O18-H44 -70°; C17-N19-C20-O21 -6°; C6 on C9 equatorial; C15 on C14 equatorial; hydrogen bond O8-H···O4 1.97 Å; hydrogen bond O18-H···O21 1.95 Å", "energy_above_the_lowest_kj_per_mol": 11.9}